# Calculated bond dissociation enthalpies (gas phase, 298.15 K, ±2 kJ/mol)

## CC(=O)CC1C=COC1

| bond | radicals formed | bond dissociation enthalpy (kJ/mol) |
| --- | --- | --- |
| C-C | [CH2]C(C)=O + [CH]1C=COC1 | 282 |
| C-H | CC(=O)C[C]1C=COC1 + [H] | 344 |
| C-C | [CH3] + O=[C]CC1C=COC1 | 354 |
| C-C | C[C]=O + [CH2]C1C=COC1 | 354 |
| C-H | CC(=O)[CH]C1C=COC1 + [H] | 389 |
| C-H | CC(=O)CC1[CH]OC=C1 + [H] | 396 |
| C-H | [CH2]C(=O)CC1C=COC1 + [H] | 403 |
| C-H | CC(=O)CC1C=[C]OC1 + [H] | 485 |
| C-H | CC(=O)CC1[C]=COC1 + [H] | 496 |

## CC(=O)NC1C=COC1

| bond | radicals formed | bond dissociation enthalpy (kJ/mol) |
| --- | --- | --- |
| C-N | CC([NH])=O + [CH]1C=COC1 | 336 |
| C-H | CC(=O)N[C]1C=COC1 + [H] | 344 |
| C-C | [CH3] + O=[C]NC1C=COC1 | 370 |
| C-H | CC(=O)NC1[CH]OC=C1 + [H] | 401 |
| C-N | C[C]=O + [NH]C1C=COC1 | 408 |
| C-H | [CH2]C(=O)NC1C=COC1 + [H] | 412 |
| N-H | CC(=O)[N]C1C=COC1 + [H] | 453 |
| C-H | CC(=O)NC1C=[C]OC1 + [H] | 485 |
| C-H | CC(=O)NC1[C]=COC1 + [H] | 499 |

## CC(=O)OC1C=COC1

| bond | radicals formed | bond dissociation enthalpy (kJ/mol) |
| --- | --- | --- |
| C-O | CC([O])=O + [CH]1C=COC1 | 309 |
| C-H | CC(=O)O[C]1C=COC1 + [H] | 370 |
| C-C | [CH3] + O=[C]OC1C=COC1 | 392 |
| C-H | CC(=O)OC1[CH]OC=C1 + [H] | 397 |
| C-H | [CH2]C(=O)OC1C=COC1 + [H] | 412 |
| C-O | C[C]=O + [O]C1C=COC1 | 421 |
| C-H | CC(=O)OC1C=[C]OC1 + [H] | 487 |
| C-H | CC(=O)OC1[C]=COC1 + [H] | 501 |

## CCC1C=COC1

| bond | radicals formed | bond dissociation enthalpy (kJ/mol) |
| --- | --- | --- |
| C-C | [CH2]C + [CH]1C=COC1 | 298 |
| C-H | CC[C]1C=COC1 + [H] | 340 |
| C-C | [CH3] + [CH2]C1C=COC1 | 376 |
| C-H | CCC1[CH]OC=C1 + [H] | 393 |
| C-H | C[CH]C1C=COC1 + [H] | 413 |
| C-H | [CH2]CC1C=COC1 + [H] | 424 |
| C-H | CCC1C=[C]OC1 + [H] | 485 |
| C-H | CCC1[C]=COC1 + [H] | 494 |

## CN(C)C1C=COC1

| bond | radicals formed | bond dissociation enthalpy (kJ/mol) |
| --- | --- | --- |
| C-N | C[N]C + [CH]1C=COC1 | 263 |
| C-N | [CH3] + C[N]C1C=COC1 | 329 |
| C-H | CN(C)[C]1C=COC1 + [H] | 335 |
| C-H | [CH2]N(C)C1C=COC1 + [H] | 388 |
| C-H | CN(C)C1[CH]OC=C1 + [H] | 396 |
| C-H | CN(C)C1C=[C]OC1 + [H] | 480 |
| C-H | CN(C)C1[C]=COC1 + [H] | 492 |

## ClCC1C=COC1

| bond | radicals formed | bond dissociation enthalpy (kJ/mol) |
| --- | --- | --- |
| C-C | [CH2]Cl + [CH]1C=COC1 | 301 |
| C-H | ClC[C]1C=COC1 + [H] | 343 |
| C-Cl | [Cl] + [CH2]C1C=COC1 | 359 |
| C-H | ClCC1[CH]OC=C1 + [H] | 395 |
| C-H | Cl[CH]C1C=COC1 + [H] | 411 |
| C-H | ClCC1C=[C]OC1 + [H] | 485 |
| C-H | ClCC1[C]=COC1 + [H] | 497 |